Computed reaction enthalpies from bond strengths (gas phase, 298.15 K, bond dissociation enthalpies in kJ/mol, ±2 kJ/mol)

C=CC(O)C(=O)OCC(N)=O + methane (C) -> C=CC(O)C(=O)OC + acetamide (CC(N)=O)
Broken: O-C in C=CC(O)C(=O)OCC(N)=O 365.3, C-H in methane (C) 438.0
Formed: O-C in C=CC(O)C(=O)OC 380.2, C-H in acetamide (CC(N)=O) 412.2
ΔH = 803.3 - 792.4 = 10.9 kJ/mol

C=CC(O)C(=O)OCN + hydrogen chloride (Cl) -> NCl + C=CC(O)C(=O)OC
Broken: N-C in C=CC(O)C(=O)OCN 388.2, Cl-H in hydrogen chloride (Cl) 431.1
Formed: N-Cl in NCl 256.4, C-H in C=CC(O)C(=O)OC 418.8
ΔH = 819.3 - 675.2 = 144.1 kJ/mol